## Computed bond strengths (isolated molecules, 298.15 K, from a machine-learned potential, ±1.9 kJ/mol)

### NCC(O)CC(=O)O

bond: radicals formed, bond dissociation enthalpy (kJ/mol)
- C-N: [NH2] + [CH2]C(O)CC(=O)O, 368.4
- C-C: [CH2]N + O=C(O)C[CH]O, 338.7
- C-O: NC[CH]CC(=O)O + [OH], 409.0
- C-C: NC[CH]O + [CH2]C(=O)O, 348.0
- C-C: [CH2]C(O)CN + O=[C]O, 396.1
- C-O: NCC(O)C[C]=O + [OH], 461.9
- N-H: [NH]CC(O)CC(=O)O + [H], 423.0
- C-H: N[CH]C(O)CC(=O)O + [H], 397.2
- C-H: NC[C](O)CC(=O)O + [H], 397.0
- O-H: NCC([O])CC(=O)O + [H], 453.4
- C-H: NCC(O)[CH]C(=O)O + [H], 400.5
- O-H: NCC(O)CC([O])=O + [H], 464.3

### COn1ccnn1

- C-O: [CH3] + [O]n1ccnn1, 264.8
- N-O: C[O] + C1=CN=N[N]1, 251.6
- C-H: [CH2]On1ccnn1 + [H], 420.2
- C-H: COn1[c]cnn1 + [H], 511.3
- C-H: COn1c[c]nn1 + [H], 497.9

### C=C(C)COC(C)=O

- C-C: C=[C]COC(C)=O + [CH3], 424.1
- C-C: C=[C]C + [CH2]OC(C)=O, 408.4
- C-O: [CH2]C(=C)C + CC([O])=O, 314.4
- C-O: C=C(C)C[O] + C[C]=O, 417.1
- C-C: C=C(C)CO[C]=O + [CH3], 393.3
- C-H: [CH]=C(C)COC(C)=O + [H], 470.6
- C-H: [CH2]C(=C)COC(C)=O + [H], 374.3
- C-H: C=C(C)[CH]OC(C)=O + [H], 355.0
- C-H: [CH2]C(=O)OCC(=C)C + [H], 412.1

### C=CCC=CC

- C-C: [CH]=C + [CH2]C=CC, 357.8
- C-C: [CH2]C=C + [CH]=CC, 360.5
- C-C: [CH]=CCC=C + [CH3], 425.3
- C-H: [CH]=CCC=CC + [H], 465.1
- C-H: C=[C]CC=CC + [H], 451.5
- C-H: C=C[CH]C=CC + [H], 318.1
- C-H: C=CC[C]=CC + [H], 455.3
- C-H: C=CCC=[C]C + [H], 453.1
- C-H: [CH2]C=CCC=C + [H], 365.0

### C#CCn1nnc(F)n1

- C-C: [C]#C + [CH2]n1nnc(F)n1, 482.7
- C-N: C#C[CH2] + FC1=N[N]N=N1, 349.0
- C-F: C#CCn1n[c]nn1 + [F], 551.6
- C-H: [C]#CCn1nnc(F)n1 + [H], 561.6
- C-H: C#C[CH]n1nnc(F)n1 + [H], 355.7

### O=C(CCl)OCCl

- C-C: O=[C]OCCl + [CH2]Cl, 367.0
- C-Cl: [CH2]C(=O)OCCl + [Cl], 314.9
- C-O: O=[C]CCl + [O]CCl, 393.1
- C-O: [O]C(=O)CCl + [CH2]Cl, 360.2
- C-Cl: [CH2]OC(=O)CCl + [Cl], 343.1
- C-H: O=C([CH]Cl)OCCl + [H], 380.6
- C-H: O=C(CCl)O[CH]Cl + [H], 411.9

### NC(=O)C(F)Cl

- C-N: [NH2] + O=[C]C(F)Cl, 428.4
- C-C: N[C]=O + F[CH]Cl, 352.1
- C-F: NC(=O)[CH]Cl + [F], 431.5
- C-Cl: NC(=O)[CH]F + [Cl], 321.1
- N-H: [NH]C(=O)C(F)Cl + [H], 482.6
- C-H: NC(=O)[C](F)Cl + [H], 392.9

### COC1CCCNCC1

- C-O: [CH3] + [O]C1CCCNCC1, 350.6
- C-O: C[O] + [CH]1CCCNCC1, 350.9
- C-H: [CH2]OC1CCCNCC1 + [H], 400.3
- C-H: CO[C]1CCCNCC1 + [H], 391.7
- C-H: COC1[CH]CCNCC1 + [H], 408.7
- C-H: COC1C[CH]CNCC1 + [H], 401.6
- C-H: COC1CC[CH]NCC1 + [H], 374.5
- N-H: COC1CCC[N]CC1 + [H], 391.1
- C-H: COC1C[CH]NCCC1 + [H], 375.9
- C-H: COC1[CH]CNCCC1 + [H], 410.2